Distorted molecules: calculated positions (pm) and forces (nN, ±0.014); atoms in the order of the SMILES, hydrogens last

# Oc1cccc(-c2ccc(F)cc2)c1

Energy above the relaxed shape: 62 zJ

{"atoms": ["O", "C", "C", "C", "C", "C", "C", "C", "C", "C", "F", "C", "C", "C", "H", "H", "H", "H", "H", "H", "H", "H", "H"],
 "positions": [[13.2, 4.0, 399.8], [-25.9, 55.8, 279.8], [-104.2, 170.3, 270.0], [-140.9, 216.9, 144.2], [-100.5, 150.1, 29.5], [-21.9, 34.9, 39.3], [21.9, -37.0, -82.2], [-63.6, -50.7, -191.9], [-23.6, -118.2, -306.5], [103.7, -172.0, -310.2], [143.3, -237.3, -420.8], [191.6, -160.8, -204.1], [149.7, -93.1, -90.2], [15.0, -11.7, 165.4], [-22.8, 58.1, 470.3], [-135.8, 222.5, 359.5], [-200.8, 306.4, 136.2], [-127.5, 188.7, -67.8], [-163.7, -10.0, -186.8], [-81.4, -128.7, -381.0], [290.4, -203.6, -211.5], [218.1, -81.7, -7.3], [73.5, -101.8, 176.5]],
 "forces": [[0.023, -0.034, -0.014], [-0.025, 0.021, -0.018], [0.0, 0.03, 0.012], [-0.022, -0.006, 0.038], [0.013, 0.013, -0.025], [0.01, -0.01, -0.001], [-0.019, 0.0, -0.011], [0.132, -0.018, 0.09], [6.468, 1.136, 8.238], [0.067, 0.041, 0.166], [-0.027, 0.018, 0.016], [0.029, 0.004, 0.038], [-0.036, -0.013, -0.081], [-0.005, 0.011, 0.035], [-0.008, 0.019, 0.019], [0.011, -0.021, -0.025], [0.004, -0.005, -0.004], [0.002, -0.007, 0.008], [0.01, -0.009, -0.01], [-6.656, -1.164, -8.494], [0.01, 0.001, 0.007], [0.019, 0.001, 0.022], [0.0, -0.007, -0.003]]}

# O=[N+]([O-])O[C@H]1CCC[C@H](O)C1

Energy above the relaxed shape: 980 zJ

{"atoms": ["O", "N", "O", "O", "C", "C", "C", "C", "C", "O", "C", "H", "H", "H", "H", "H", "H", "H", "H", "H", "H", "H"],
 "positions": [[104.3, -274.1, 147.6], [98.5, -314.8, 27.9], [61.6, -418.3, -17.0], [59.5, -216.4, -66.2], [61.6, -65.4, -25.1], [57.5, 9.5, -133.7], [47.2, 142.9, -109.7], [-65.0, 199.3, -29.2], [-101.8, 101.1, 107.8], [30.4, 122.8, 176.5], [-86.6, -42.9, 44.3], [124.2, -58.8, 54.4], [143.2, -13.1, -208.6], [-35.4, -38.7, -200.9], [43.2, 213.5, -191.1], [121.7, 164.8, -40.7], [-74.8, 321.6, 0.8], [-155.1, 161.9, -85.8], [-178.7, 132.7, 152.3], [21.9, 81.3, 271.9], [-102.6, -112.6, 133.9], [-171.7, -90.6, -10.8]],
 "forces": [[2.415, -2.162, -3.611], [-7.246, 4.843, 3.519], [2.74, -3.175, 0.69], [1.942, 4.052, -0.86], [-8.621, -10.844, 9.652], [-0.676, -5.811, -18.322], [-0.919, 11.322, 2.761], [-8.828, -0.897, 4.262], [17.403, -1.83, -12.435], [-3.667, -2.309, 5.498], [-1.237, -2.833, 4.712], [3.98, 0.923, 2.64], [-1.409, 0.793, 2.071], [3.046, 2.272, 2.29], [1.498, -0.538, -1.293], [4.169, 1.483, 0.703], [1.201, -5.824, -1.859], [0.172, 2.324, 0.156], [-9.58, 3.17, 6.049], [0.594, 1.877, -4.502], [1.794, 1.049, -1.098], [1.228, 2.115, -1.025]]}

# COC(=O)[C@H](Cc1ccccc1)OC(C)=O

Energy above the relaxed shape: 95 zJ

{"atoms": ["C", "O", "C", "O", "C", "C", "C", "C", "C", "C", "C", "C", "O", "C", "C", "O", "H", "H", "H", "H", "H", "H", "H", "H", "H", "H", "H", "H", "H", "H"],
 "positions": [[412.1, -117.1, -120.2], [278.5, -114.7, -88.0], [233.8, -7.4, -25.5], [302.6, 83.9, -0.9], [84.7, -18.9, 3.9], [11.2, 8.0, -126.1], [-140.3, -4.8, -105.4], [-197.1, -133.8, -101.8], [-336.0, -149.7, -78.6], [-412.4, -40.4, -53.2], [-360.0, 87.8, -53.4], [-222.4, 104.9, -81.9], [46.3, 80.4, 96.0], [91.6, 58.9, 221.7], [54.7, 172.0, 315.3], [158.4, -39.4, 250.5], [439.0, -32.0, -186.6], [479.7, -105.8, -29.2], [437.6, -209.0, -169.2], [64.5, -116.3, 41.4], [43.5, -59.9, -198.7], [33.1, 104.8, -158.5], [-140.2, -220.9, -120.6], [-380.6, -254.9, -78.0], [-522.3, -53.0, -36.8], [-421.8, 176.2, -33.6], [-178.3, 203.8, -77.2], [114.5, 258.6, 288.1], [66.9, 144.3, 414.1], [-51.3, 197.4, 294.3]],
 "forces": [[4.677, 2.381, 0.682], [-2.46, -2.529, -0.355], [-2.001, -2.269, 0.105], [2.264, 4.278, 1.316], [1.152, 1.074, -1.471], [-3.403, -0.524, 2.634], [0.607, -1.652, -0.065], [-2.42, 1.668, 0.12], [2.236, -3.819, -0.365], [-4.309, 1.284, 0.486], [1.833, 1.035, -0.475], [-1.115, 0.22, 0.818], [-0.14, 0.25, 0.85], [1.744, -1.384, 0.819], [-1.893, 0.347, -4.356], [-1.502, 1.919, -0.369], [-0.373, -0.852, 0.547], [-1.622, -0.282, -1.51], [-0.461, -0.727, -0.265], [-0.367, -1.312, 0.567], [0.798, -1.762, -1.706], [0.741, 2.612, -0.821], [1.157, -1.022, -0.24], [1.071, 2.733, -0.053], [1.792, 0.173, -0.087], [0.391, -0.886, -0.143], [-0.114, -0.043, -0.218], [0.109, -0.001, 0.19], [0.621, -0.851, 2.96], [0.985, -0.054, 0.407]]}

# C#C/C=C(/C)B(O)O

Energy above the relaxed shape: 76 zJ

{"atoms": ["C", "C", "C", "C", "C", "B", "O", "O", "H", "H", "H", "H", "H", "H", "H"],
 "positions": [[272.0, 122.3, -117.4], [162.1, 53.9, -118.1], [41.3, -22.0, -121.9], [-45.3, -35.6, -19.5], [-168.8, -119.1, -38.8], [-25.1, 31.7, 121.6], [80.2, 109.6, 157.3], [-122.8, 8.3, 213.8], [355.1, 173.9, -117.3], [21.0, -71.1, -216.6], [-170.7, -201.3, 32.7], [-174.5, -159.9, -139.7], [-258.2, -59.8, -19.5], [144.4, 121.2, 86.6], [-103.4, 52.6, 296.8]],
 "forces": [[-14.917, -9.273, -0.06], [8.743, 5.443, 0.051], [0.233, 0.116, -0.097], [-0.099, -0.016, 0.116], [0.027, 0.017, -0.039], [0.046, 0.043, 0.049], [-0.091, -0.048, 0.021], [0.005, -0.002, -0.013], [5.953, 3.693, 0.01], [0.032, 0.014, -0.008], [0.0, -0.005, 0.007], [-0.001, 0.005, 0.026], [0.006, -0.003, -0.005], [0.068, 0.023, -0.055], [-0.003, -0.007, -0.004]]}

# C=CCC[C@H](F)Br

Energy above the relaxed shape: 86 zJ

{"atoms": ["C", "C", "C", "C", "C", "F", "Br", "H", "H", "H", "H", "H", "H", "H", "H"],
 "positions": [[-98.4, 200.4, -16.7], [20.4, 140.2, -13.7], [54.3, 16.1, -90.5], [86.3, -102.0, 1.1], [-28.2, -140.7, 91.1], [12.0, -238.2, 177.7], [-179.3, -209.3, -10.5], [-179.0, 161.9, -77.9], [-118.0, 289.4, 41.3], [114.5, 189.2, 61.9], [-28.0, -9.9, -157.1], [142.0, 34.6, -152.9], [169.4, -76.4, 67.2], [115.7, -189.3, -57.1], [-68.2, -57.6, 148.5]],
 "forces": [[0.339, 0.194, 0.278], [4.047, 2.146, 3.246], [0.326, 0.11, 0.218], [-0.024, -0.027, 0.001], [0.014, 0.044, 0.031], [0.002, -0.009, -0.008], [-0.012, -0.001, -0.013], [0.058, -0.068, -0.023], [-0.027, 0.008, -0.012], [-4.676, -2.451, -3.734], [-0.047, 0.064, 0.047], [-0.014, -0.006, -0.003], [0.007, 0.018, -0.001], [-0.004, 0.0, -0.012], [0.013, -0.02, -0.015]]}

# CN(C)C[C@](N)(O)C(C)(C)C

Energy above the relaxed shape: 1616 zJ

{"atoms": ["C", "N", "C", "C", "C", "N", "O", "C", "C", "C", "C", "H", "H", "H", "H", "H", "H", "H", "H", "H", "H", "H", "H", "H", "H", "H", "H", "H", "H", "H", "H"],
 "positions": [[-94.0, 280.5, 96.3], [-107.1, 148.7, 107.5], [-153.1, 111.3, 243.9], [-2.8, 73.3, 56.9], [-23.6, -30.8, -71.6], [-34.6, 51.0, -176.5], [-140.6, -104.3, -21.4], [82.5, -133.3, -74.9], [78.7, -227.5, 44.9], [207.3, -65.7, -112.1], [45.7, -210.8, -212.0], [-26.7, 343.8, 165.3], [-67.8, 318.9, -12.4], [-198.0, 342.2, 91.7], [-253.1, 183.3, 276.6], [-92.4, 156.6, 317.7], [-173.3, 17.2, 241.4], [51.9, 11.3, 152.7], [70.9, 138.0, 43.3], [-101.1, -17.2, -245.7], [-132.4, 129.0, -151.3], [-216.5, -44.1, 2.7], [192.2, -303.0, 20.8], [126.1, -188.4, 129.2], [9.2, -283.7, 36.7], [279.8, -120.5, -120.5], [202.2, 23.5, -155.7], [259.6, -29.0, -6.5], [135.0, -269.3, -238.1], [-47.3, -233.9, -188.5], [81.7, -149.6, -295.6]],
 "forces": [[-2.144, 13.255, -5.085], [-5.043, -4.773, 2.709], [-3.672, 13.003, -1.702], [2.949, -9.1, 4.327], [-2.551, 1.91, 13.933], [-12.175, 2.849, -8.348], [-2.327, 0.733, -1.413], [-0.526, -1.188, -4.908], [21.361, 7.05, -4.66], [-5.72, 6.469, 13.334], [10.52, 3.44, 0.889], [-0.964, -2.038, -0.74], [0.456, -1.974, 2.968], [2.871, -2.529, 1.504], [3.257, -3.724, -2.373], [2.556, -0.816, 1.459], [-1.735, -9.157, 1.204], [-2.659, 1.696, -3.982], [5.657, 4.239, -2.654], [3.898, 3.856, 2.194], [6.097, -4.222, -0.951], [2.503, -0.833, -0.92], [-5.207, 2.503, 0.461], [-1.153, 1.249, 2.94], [-14.053, -11.125, 0.414], [12.099, -10.179, -4.581], [-0.475, 4.705, -4.294], [-2.291, -0.203, -2.36], [-1.574, -3.269, 1.906], [-6.743, -3.666, -1.205], [-3.209, 1.839, -0.067]]}